## Calculated conformers of O=C([SiH3])Cc1ccc(Cl)cc1 (gas phase, atoms numbered as in the SMILES, hydrogens last, ±0.1 kcal/mol)

conformer,shape,relative energy (kcal/mol)
1,O1-C2-C4-C5 121°; C2-C4-C5-C6 -71°,0.00
2,O1-C2-C4-C5 -119°; C2-C4-C5-C6 -107°,0.06
3,O1-C2-C4-C5 109°; C2-C4-C5-C6 117°,0.59
4,O1-C2-C4-C5 -12°; C2-C4-C5-C6 -113°,1.48
5,O1-C2-C4-C5 -7°; C2-C4-C5-C6 -105°,1.49